Distorted molecules, calculated positions (pm), displacements from the relaxed shape (pm), forces (nN, ±0.014) and work on the way back, half of force times distance (zJ). Atoms in the order of the SMILES, hydrogens last

FC(F)(F)c1ccc(C2CC2)s1

F1: at (-153.4, 389.7, 102.9); moved by (0.0, 0.0, 0.0); force (0.011, 0.032, 0.009); work (0)
C2: at (-195.0, 264.7, 123.9); moved by (0.0, 0.0, 0.0); force (-0.028, -0.026, -0.058); work (0)
F3: at (-321.8, 256.5, 81.2); moved by (0.0, 0.0, 0.0); force (0.015, 0.006, 0.011); work (0)
F4: at (-198.4, 245.5, 256.4); moved by (0.0, 0.0, 0.0); force (0.000, -0.011, 0.041); work (0)
C5: at (-106.6, 166.9, 54.9); moved by (0.0, 0.0, 0.0); force (-0.018, -0.010, 0.002); work (0)
C6: at (11.2, 194.3, -8.1); moved by (0.0, 0.0, 0.0); force (0.031, -0.030, -0.011); work (0)
C7: at (70.9, 77.5, -62.5); moved by (0.0, 0.0, 0.0); force (-0.057, 0.012, 0.029); work (0)
C8: at (-2.3, -35.8, -39.7); moved by (0.0, 0.0, 0.0); force (0.045, -0.008, -0.024); work (0)
C9: at (26.2, -174.5, -82.0); moved by (0.0, 0.0, 0.0); force (-0.005, -0.111, -0.001); work (0)
C10: at (169.1, -219.9, -93.2); moved by (0.0, 0.0, 0.0); force (-4.319, -4.016, -1.559); work (0)
C11: at (82.5, -273.2, 17.2); moved by (0.0, 0.0, 0.0); force (-0.058, 0.023, -0.038); work (0)
S12: at (-145.3, -0.2, 49.6); moved by (0.0, 0.0, 0.0); force (0.002, 0.030, 0.001); work (0)
H13: at (52.4, 293.7, -15.3); moved by (0.0, 0.0, 0.0); force (-0.008, 0.008, 0.003); work (0)
H14: at (163.7, 77.0, -117.5); moved by (0.0, 0.0, 0.0); force (0.030, -0.005, -0.018); work (0)
H15: at (-42.5, -215.3, -154.9); moved by (0.0, 0.0, 0.0); force (-0.019, -0.003, 0.018); work (0)
H16: at (194.2, -286.0, -174.8); moved by (0.0, 0.0, 0.0); force (-0.093, -0.036, -0.002); work (0)
H17: at (239.7, -154.8, -68.3); moved by (-6.2, -5.6, -2.2); force (4.466, 4.141, 1.608); work (27)
H18: at (101.1, -236.5, 117.0); moved by (0.0, 0.0, 0.0); force (0.007, -0.001, -0.015); work (0)
H19: at (48.3, -375.3, 10.9); moved by (0.0, 0.0, 0.0); force (-0.006, 0.003, 0.002); work (0)

Sum of the work: 27 zJ. Energy above the relaxed shape: 25 zJ

C=CCCOC(=O)CC(=C)C

C1: at (192.1, 116.6, 56.1); moved by (1.4, 2.8, -9.7); force (-2.137, -14.070, 8.996); work (65)
C2: at (163.6, -4.1, 151.6); moved by (-0.9, -19.3, 0.2); force (1.610, 17.467, -5.606); work (170)
C3: at (209.2, -128.4, 124.7); moved by (15.6, 0.4, 1.0); force (-20.557, 6.798, -26.572); work (172)
C4: at (75.4, -220.7, 127.4); moved by (7.0, -5.9, 8.5); force (2.845, 11.682, -7.693); work (57)
O5: at (-13.4, -158.2, 14.8); moved by (0.7, 17.2, 6.6); force (16.819, -12.731, -3.602); work (115)
C6: at (-115.2, -105.5, 33.7); moved by (0.7, -13.5, -2.1); force (-13.443, 12.212, -0.554); work (87)
O7: at (-147.3, -49.8, 135.5); moved by (-1.0, 6.2, -11.1); force (-2.226, -0.243, 3.503); work (19)
C8: at (-193.3, -46.5, -102.5); moved by (-8.6, 1.2, -11.4); force (6.289, -0.744, 9.060); work (79)
C9: at (-118.0, 65.1, -143.2); moved by (4.7, -15.0, -0.9); force (-6.236, 6.893, 9.350); work (71)
C10: at (-52.1, 70.4, -248.5); moved by (-0.1, -10.7, 6.9); force (6.903, -1.646, -13.557); work (38)
C11: at (-142.0, 198.1, -57.7); moved by (3.2, -4.6, 1.4); force (-6.162, -1.235, -23.078); work (23)
H12: at (233.5, 86.6, -31.6); moved by (-2.5, -7.1, -1.1); force (1.735, 0.229, -4.159); work (1)
H13: at (155.1, 199.1, 96.4); moved by (-12.1, -17.6, 7.2); force (-1.837, 6.180, 1.054); work (39)
H14: at (125.0, 30.8, 242.2); moved by (8.0, -7.2, -4.0); force (-1.245, -0.112, 2.235); work (9)
H15: at (245.7, -119.9, 22.1); moved by (-1.2, 18.3, -6.9); force (0.863, -1.908, 0.551); work (20)
H16: at (250.2, -165.1, 184.3); moved by (-7.7, 4.8, -17.8); force (19.924, -15.449, 24.952); work (336)
H17: at (19.3, -207.4, 204.7); moved by (8.5, -0.4, -6.2); force (-4.584, 1.369, 8.175); work (45)
H18: at (88.8, -312.6, 104.2); moved by (-5.1, 6.2, 4.2); force (1.393, -9.533, -3.080); work (40)
H19: at (-281.2, -34.3, -59.6); moved by (8.4, -3.6, 6.8); force (-6.780, 1.647, 1.868); work (25)
H20: at (-185.6, -110.7, -171.9); moved by (-8.9, 15.4, -5.9); force (-0.307, -8.304, -7.960); work (39)
H21: at (-48.4, -32.5, -323.8); moved by (-11.1, -23.4, -10.7); force (0.210, 5.014, 3.445); work (78)
H22: at (-2.6, 167.2, -289.2); moved by (4.7, -5.0, 3.3); force (-1.236, -3.185, 1.219); work (-7)
H23: at (-122.5, 186.0, 24.9); moved by (-13.9, -1.5, -17.5); force (8.226, -3.535, 23.811); work (263)
H24: at (-245.9, 223.7, -38.6); moved by (5.9, -0.9, 13.0); force (-0.893, 0.223, -2.253); work (17)
H25: at (-84.9, 264.6, -114.3); moved by (9.8, -24.3, -12.0); force (0.822, 2.980, -0.107); work (32)

Sum of the work: 1833 zJ. Energy above the relaxed shape: 1702 zJ

O=C(O)C/C=N\C[C@H]1CO1

O1: at (239.4, -272.8, -67.9); moved by (0.0, 0.0, 0.0); force (-7.048, 8.467, 4.023); work (0)
C2: at (148.1, -176.1, -12.9); moved by (-15.2, 16.1, 9.2); force (16.457, -14.786, -10.028); work (290)
O3: at (65.1, -228.0, 61.3); moved by (0.0, 0.0, 0.0); force (-5.888, 1.001, 4.438); work (0)
C4: at (168.5, -44.0, -56.4); moved by (0.0, 0.0, 0.0); force (-1.190, 4.875, 0.294); work (0)
C5: at (51.6, -9.3, -145.2); moved by (0.0, 0.0, 0.0); force (-0.490, 0.840, -0.462); work (0)
N6: at (-37.2, 80.7, -131.3); moved by (0.0, 0.0, 0.0); force (-0.010, -0.044, 0.045); work (0)
C7: at (-33.4, 168.8, -16.2); moved by (0.0, 0.0, 0.0); force (-0.016, 0.093, -0.014); work (0)
C8: at (-118.0, 117.2, 97.1); moved by (0.0, 0.0, 0.0); force (-0.070, 0.087, -0.018); work (0)
C9: at (-219.1, 13.5, 79.1); moved by (0.0, 0.0, 0.0); force (-0.019, 0.036, -0.038); work (0)
O10: at (-92.4, -16.9, 141.3); moved by (0.0, 0.0, 0.0); force (0.185, -0.178, -0.011); work (0)
H11: at (12.3, -150.5, 88.0); moved by (0.0, 0.0, 0.0); force (-1.935, -0.349, 1.540); work (0)
H12: at (169.4, 14.7, 35.1); moved by (0.0, 0.0, 0.0); force (0.000, 1.070, -0.127); work (0)
H13: at (261.3, -27.7, -111.0); moved by (0.0, 0.0, 0.0); force (-0.083, -0.935, 0.309); work (0)
H14: at (42.4, -71.8, -233.8); moved by (0.0, 0.0, 0.0); force (0.097, -0.085, 0.064); work (0)
H15: at (-75.1, 264.9, -46.7); moved by (0.0, 0.0, 0.0); force (0.004, -0.031, 0.007); work (0)
H16: at (67.5, 187.9, 21.5); moved by (0.0, 0.0, 0.0); force (0.004, -0.022, -0.012); work (0)
H17: at (-130.4, 186.6, 179.4); moved by (0.0, 0.0, 0.0); force (0.011, -0.033, -0.024); work (0)
H18: at (-232.0, -29.7, -19.0); moved by (0.0, 0.0, 0.0); force (-0.008, 0.004, -0.004); work (0)
H19: at (-303.2, 8.8, 146.8); moved by (0.0, 0.0, 0.0); force (0.000, -0.009, 0.016); work (0)

Sum of the work: 290 zJ. Energy above the relaxed shape: 335 zJ

C/N=C(/CSC)SC

C1: at (216.0, -37.8, -68.8); moved by (-3.5, 0.7, 1.8); force (3.566, -0.986, -2.772); work (9)
N2: at (128.2, 57.4, -14.6); moved by (0.8, 0.0, -1.3); force (-2.240, 1.348, 0.204); work (1)
C3: at (12.2, 79.3, -65.1); moved by (-0.2, 3.1, -1.3); force (1.832, -2.082, 0.315); work (4)
C4: at (-75.0, 178.8, -1.7); moved by (3.1, -0.1, 0.7); force (-1.780, -0.115, -0.592); work (3)
S5: at (-204.8, 99.9, 100.5); moved by (-1.9, 0.1, -1.6); force (0.815, 0.237, 0.157); work (1)
C6: at (-100.0, 51.3, 239.4); moved by (-3.2, 1.9, 0.7); force (0.860, -2.742, -1.482); work (4)
S7: at (-62.8, -11.5, -202.1); moved by (-2.6, -0.1, 1.2); force (-0.104, 0.313, 0.040); work (0)
C8: at (-70.3, -179.0, -132.8); moved by (-4.7, 0.5, 4.6); force (4.036, 0.410, -2.455); work (15)
H9: at (221.3, -128.5, -8.4); moved by (1.3, 0.3, 1.1); force (-0.499, -0.091, 0.027); work (0)
H10: at (321.8, 1.3, -65.5); moved by (2.3, -2.7, 0.9); force (-1.698, -0.247, 0.095); work (2)
H11: at (198.1, -64.7, -177.6); moved by (3.1, 0.2, -3.8); force (-0.186, 0.306, 1.884); work (4)
H12: at (-16.2, 245.8, 56.6); moved by (3.4, -3.3, -0.2); force (0.448, 0.920, 0.779); work (1)
H13: at (-129.7, 230.3, -80.2); moved by (3.8, -2.0, -0.8); force (-0.151, 0.462, 0.139); work (1)
H14: at (-161.0, -3.1, 310.4); moved by (-1.1, 1.2, 1.4); force (-0.290, -0.136, 0.047); work (0)
H15: at (-16.7, -16.5, 205.0); moved by (0.4, -0.5, 1.2); force (-1.410, 1.029, 0.429); work (0)
H16: at (-55.7, 133.6, 288.2); moved by (-2.1, -2.6, 0.3); force (0.604, 1.782, 0.733); work (3)
H17: at (34.1, -216.9, -122.7); moved by (0.3, 4.4, 1.6); force (-1.388, 0.289, 0.344); work (-1)
H18: at (-122.2, -178.7, -43.2); moved by (-2.2, 1.2, 0.1); force (-1.586, -0.148, 2.579); work (-2)
H19: at (-116.4, -238.2, -209.0); moved by (3.5, 0.4, 1.6); force (-0.825, -0.549, -0.468); work (2)

Sum of the work: 47 zJ. Energy above the relaxed shape: 47 zJ